Enthalpies of homolysis, calculated (gas phase, 298.15 K, some bonds left out, from a machine-learned potential, ±1.9 kJ/mol):

OC1CC1C=CS:

bond: radicals formed | enthalpy of homolysis (kJ/mol)
C-O: hydroxyl radical, [OH] + SC=CC1[CH]C1 | 430.6
C-C: OC1[CH]C1 + [CH]=CS | 465.5
C-S: [CH]=CC1CC1O + sulfanyl radical, [SH] | 365.4
C-H: O[C]1CC1C=CS + hydrogen atom, [H] | 427.5
C-H: OC1[CH]C1C=CS + hydrogen atom, [H] | 454.7
C-H: OC1C[C]1C=CS + hydrogen atom, [H] | 386.4
C-H: OC1CC1[C]=CS + hydrogen atom, [H] | 442.0
C-H: OC1CC1C=[C]S + hydrogen atom, [H] | 439.6
S-H: OC1CC1C=C[S] + hydrogen atom, [H] | 327.1

bromocyclopropane, BrC1CC1:

C-Br: bromine atom, [Br] + [CH]1CC1 | 324.3
C-H: Br[C]1CC1 + hydrogen atom, [H] | 441.1
C-H: BrC1[CH]C1 + hydrogen atom, [H] | 450.5

C#CC1CC1N(C)C:

C-C: [C]#C + CN(C)C1[CH]C1 | 566.7
C-N: C#CC1[CH]C1 + C[N]C | 384.7
C-N: C#CC1CC1[N]C + methyl radical, [CH3] | 320.7
C-H: [C]#CC1CC1N(C)C + hydrogen atom, [H] | 543.5
C-H: C#C[C]1CC1N(C)C + hydrogen atom, [H] | 419.6
C-H: C#CC1[CH]C1N(C)C + hydrogen atom, [H] | 462.3
C-H: C#CC1C[C]1N(C)C + hydrogen atom, [H] | 413.7
C-H: C#CC1CC1N([CH2])C + hydrogen atom, [H] | 391.0

C#CCC1CC1B(O)O:

C-C: [C]#C + [CH2]C1CC1B(O)O | 510.2
C-C: C#C[CH2] + OB(O)C1[CH]C1 | 365.7
C-B: C#CCC1[CH]C1 + O[B]O | 480.0
B-O: C#CCC1CC1[B]O + hydroxyl radical, [OH] | 626.9
C-H: [C]#CCC1CC1B(O)O + hydrogen atom, [H] | 558.3
C-H: C#C[CH]C1CC1B(O)O + hydrogen atom, [H] | 360.5
C-H: C#CC[C]1CC1B(O)O + hydrogen atom, [H] | 448.5
C-H: C#CCC1[CH]C1B(O)O + hydrogen atom, [H] | 454.4
C-H: C#CCC1C[C]1B(O)O + hydrogen atom, [H] | 424.7
O-H: C#CCC1CC1B([O])O + hydrogen atom, [H] | 484.6

C#CCC1CC1P(C)C:

C-C: [C]#C + [CH2]C1CC1P(C)C | 510.9
C-C: C#C[CH2] + CP(C)C1[CH]C1 | 366.3
C-P: C#CCC1[CH]C1 + C[P]C | 349.4
C-P: C#CCC1CC1[P]C + methyl radical, [CH3] | 312.1
C-H: [C]#CCC1CC1P(C)C + hydrogen atom, [H] | 556.9
C-H: C#C[CH]C1CC1P(C)C + hydrogen atom, [H] | 360.7
C-H: C#CC[C]1CC1P(C)C + hydrogen atom, [H] | 445.7
C-H: C#CCC1[CH]C1P(C)C + hydrogen atom, [H] | 454.8
C-H: C#CCC1C[C]1P(C)C + hydrogen atom, [H] | 421.2
C-H: C#CCC1CC1P([CH2])C + hydrogen atom, [H] | 408.4

cyclopropyloxirane, C1CC1C1CO1:

C-C: [CH]1CC1 + [CH]1CO1 | 442.1
C-H: [CH]1CC1C1CO1 + hydrogen atom, [H] | 457.0
C-H: C1C[C]1C1CO1 + hydrogen atom, [H] | 444.1
C-H: C1O[C]1C1CC1 + hydrogen atom, [H] | 424.9
C-H: [CH]1OC1C1CC1 + hydrogen atom, [H] | 436.1

C1OC1C1CC1C1CO1:

C-C: [CH]1CO1 + [CH]1CC1C1CO1 | 445.3
C-H: [CH]1OC1C1CC1C1CO1 + hydrogen atom, [H] | 435.0
C-H: C1O[C]1C1CC1C1CO1 + hydrogen atom, [H] | 424.8
C-H: C1OC1[C]1CC1C1CO1 + hydrogen atom, [H] | 449.1
C-H: [CH]1C(C2CO2)C1C1CO1 + hydrogen atom, [H] | 460.4